Heats of reaction, calculated (gas phase, 298.15 K, ±3 kJ/mol)

reaction: reaction enthalpy (kJ/mol) | Gibbs energy of reaction (kJ/mol)
OCCC1CC2CC1CCC2Cl + hydrogen chloride, Cl = OCCC1CC2CCCC1C2 + chlorine, ClCl: 137.8 | 135.2
O=CCC1CC2CCCC1C2 + hydrogen, [H][H] = OCCC1CC2CCCC1C2: -71.5 | -36.1
OCCC1CC2CCCC1(Cl)C2 + hydrogen chloride, Cl = OCCC1CC2CCCC1C2 + chlorine, ClCl: 143.3 | 136.4
C=CC1CC2CCCC1C2 + water, O = OCCC1CC2CCCC1C2: -33.6 | 12.8